# Conformers (calculated, gas phase, atoms numbered as in the SMILES, hydrogens last, from a machine-learned potential, ±0.4 kJ/mol)

## CCCOCOCCC(=O)O

conformer: shape | relative energy (kJ/mol)
1: C1-C2-C3-O4 -63°; C2-C3-O4-C5 176°; C3-O4-C5-O6 -66°; O4-C5-O6-C7 -63°; C5-O6-C7-C8 174° | 0.0
2: C1-C2-C3-O4 180°; C2-C3-O4-C5 179°; C3-O4-C5-O6 68°; O4-C5-O6-C7 65°; C5-O6-C7-C8 174° | 7.7
3: C1-C2-C3-O4 -63°; C2-C3-O4-C5 178°; C3-O4-C5-O6 -68°; O4-C5-O6-C7 -68°; C5-O6-C7-C8 -87° | 13.9
4: C1-C2-C3-O4 -174°; C2-C3-O4-C5 -94°; C3-O4-C5-O6 70°; O4-C5-O6-C7 67°; C5-O6-C7-C8 178° | 14.1
5: C1-C2-C3-O4 -60°; C2-C3-O4-C5 -85°; C3-O4-C5-O6 -69°; O4-C5-O6-C7 -68°; C5-O6-C7-C8 -87° | 15.3

## CO/C(=N/O)c1ccsc1OC

1: C1-O2-C3-N4 -4°; C3-N4-O5-H16 -176°; O2-C3-C6-C7 137°; S9-C10-O11-C12 -4° | 0.0
2: C1-O2-C3-N4 -4°; C3-N4-O5-H16 -176°; O2-C3-C6-C7 137°; S9-C10-O11-C12 -82° | 0.5
3: C1-O2-C3-N4 -3°; C3-N4-O5-H16 -173°; O2-C3-C6-C7 -51°; S9-C10-O11-C12 147° | 0.5
4: C1-O2-C3-N4 -2°; C3-N4-O5-H16 -177°; O2-C3-C6-C7 -49°; S9-C10-O11-C12 -34° | 1.0
5: C1-O2-C3-N4 2°; C3-N4-O5-H16 178°; O2-C3-C6-C7 -137°; S9-C10-O11-C12 -121° | 2.7

## CN(C)C/C=N/CCc1ccccc1

1: C1-N2-C4-C5 -172°; N2-C4-C5-N6 -137°; C5-N6-C7-C8 -120°; N6-C7-C8-C9 61°; C7-C8-C9-C10 -107° | 0.0
2: C1-N2-C4-C5 70°; N2-C4-C5-N6 -128°; C5-N6-C7-C8 120°; N6-C7-C8-C9 178°; C7-C8-C9-C10 -85° | 7.9
3: C1-N2-C4-C5 -69°; N2-C4-C5-N6 -125°; C5-N6-C7-C8 -120°; N6-C7-C8-C9 63°; C7-C8-C9-C10 -112° | 8.4
4: C1-N2-C4-C5 173°; N2-C4-C5-N6 -108°; C5-N6-C7-C8 -105°; N6-C7-C8-C9 69°; C7-C8-C9-C10 -87° | 8.6
5: C1-N2-C4-C5 -54°; N2-C4-C5-N6 -98°; C5-N6-C7-C8 -110°; N6-C7-C8-C9 66°; C7-C8-C9-C10 -118° | 10.2

## CC(=O)[C@H]1CCC[C@H]1Cl

1: C1-C2-C4-C5 -174° | 0.0
2: C1-C2-C4-C5 145° | 3.4
3: C1-C2-C4-C5 -61° | 13.9